Reaction enthalpies from bond strengths (calculated, gas phase, 298.15 K, bond dissociation enthalpies in kcal/mol, ±0.5 kcal/mol)

CCCNCCO + chloromethane (CCl) -> CCCN(C)CCO + hydrogen chloride (Cl): ΔH -2.6 kcal/mol
  broken: N-H in CCCNCCO 93.9, C-Cl in chloromethane (CCl) 83.6
  formed: N-C in CCCN(C)CCO 77.1, H-Cl in hydrogen chloride (Cl) 103.0